Bond lengths and angles, computed (gas phase, atoms numbered as in the SMILES, hydrogens last):

Oc1ccc(C(F)F)c2c(F)cccc12

bond: length (Å)
- O1-C2: 1.360
- C2:C3: 1.368
- C3:C4: 1.407
- C4:C5: 1.371
- C5-C6: 1.505
- C6-F7: 1.361
- C6-F8: 1.362
- C5:C9: 1.429
- C9:C10: 1.415
- C10-F11: 1.345
- C10:C12: 1.365
- C12:C13: 1.407
- C13:C14: 1.370
- C14:C15: 1.414
- C15:C2: 1.422
- C15:C9: 1.423
- O1-H16: 0.960
- C3-H17: 1.082
- C4-H18: 1.079
- C6-H19: 1.085
- C12-H20: 1.080
- C13-H21: 1.080
- C14-H22: 1.079

angle: value (degrees)
- O1-C2-C3: 123.0
- O1-C2-C15: 116.1
- C3-C2-C15: 120.9
- C2-C3-C4: 119.9
- C3-C4-C5: 121.8
- C4-C5-C6: 118.7
- C4-C5-C9: 119.1
- C6-C5-C9: 122.1
- C5-C6-F7: 110.3
- C5-C6-F8: 110.0
- F7-C6-F8: 106.3
- C5-C9-C10: 124.9
- C5-C9-C15: 119.6
- C10-C9-C15: 115.4

C=CCNS(=O)(=O)c1cccc(SC)c1

bond: length (Å)
- C1=C2: 1.331
- C2-C3: 1.495
- C3-N4: 1.465
- N4-S5: 1.635
- S5=O6: 1.426
- S5=O7: 1.425
- S5-C8: 1.767
- C8:C9: 1.389
- C9:C10: 1.392
- C10:C11: 1.387
- C11:C12: 1.400
- C12-S13: 1.756
- S13-C14: 1.796
- C12:C15: 1.394
- C15:C8: 1.393
- C1-H16: 1.080
- C1-H17: 1.082
- C2-H18: 1.083
- C3-H19: 1.090
- C3-H20: 1.095
- N4-H21: 1.012
- C9-H22: 1.080
- C10-H23: 1.081
- C11-H24: 1.082
- C14-H25: 1.087
- C14-H26: 1.087
- C14-H27: 1.087
- C15-H28: 1.079

angle: value (degrees)
- C1-C2-C3: 123.1
- C2-C3-N4: 109.1
- C3-N4-S5: 118.9
- N4-S5-O6: 106.6
- N4-S5-O7: 105.8
- N4-S5-C8: 105.7
- O6-S5-O7: 122.4
- O6-S5-C8: 107.3
- O7-S5-C8: 107.9
- S5-C8-C9: 119.2
- S5-C8-C15: 118.8
- C9-C8-C15: 121.9
- C8-C9-C10: 118.4
- C9-C10-C11: 120.5

C=C[C@H]1C[C@H](NC(C)=O)CO1

bond: length (Å)
- C1=C2: 1.330
- C2-C3: 1.499
- C3-C4: 1.545
- C4-C5: 1.529
- C5-N6: 1.450
- N6-C7: 1.359
- C7-C8: 1.509
- C7=O9: 1.219
- C5-C10: 1.515
- C10-O11: 1.422
- O11-C3: 1.434
- C1-H12: 1.080
- C1-H13: 1.080
- C2-H14: 1.085
- C3-H15: 1.092
- C4-H16: 1.090
- C4-H17: 1.087
- C5-H18: 1.087
- N6-H19: 1.005
- C8-H20: 1.088
- C8-H21: 1.088
- C8-H22: 1.086
- C10-H23: 1.088
- C10-H24: 1.094

angle: value (degrees)
- C1-C2-C3: 124.5
- C2-C3-C4: 112.4
- C2-C3-O11: 111.9
- C4-C3-O11: 106.2
- C3-C4-C5: 103.0
- C4-C5-N6: 112.3
- C4-C5-C10: 100.3
- N6-C5-C10: 109.0
- C5-N6-C7: 121.1
- N6-C7-C8: 115.8
- N6-C7-O9: 122.0
- C8-C7-O9: 122.3
- C5-C10-O11: 103.7
- C10-O11-C3: 107.8

COC/C=C/OCC=O

bond: length (Å)
- C1-O2: 1.410
- O2-C3: 1.416
- C3-C4: 1.496
- C4=C5: 1.335
- C5-O6: 1.355
- O6-C7: 1.410
- C7-C8: 1.508
- C8=O9: 1.204
- C1-H10: 1.086
- C1-H11: 1.092
- C1-H12: 1.095
- C3-H13: 1.097
- C3-H14: 1.089
- C4-H15: 1.081
- C5-H16: 1.082
- C7-H17: 1.094
- C7-H18: 1.094
- C8-H19: 1.103

angle: value (degrees)
- C1-O2-C3: 112.5
- O2-C3-C4: 113.1
- C3-C4-C5: 120.9
- C4-C5-O6: 127.8
- C5-O6-C7: 116.0
- O6-C7-C8: 107.4
- C7-C8-O9: 122.4